Enthalpies of isomers (calculated, gas phase, 298.15 K)

**C8H10F3N3O (±3 kJ/mol)**

isomer: enthalpy above the lowest of these (kJ/mol)
FC(F)(F)c1n[nH]c(OC2CCCC2)n1: 0
CN(C)c1nccnc1COC(F)(F)F: 27
NN(CCO)c1cccc(C(F)(F)F)n1: 56
CO[C@@H]1CCc2[nH]nnc2[C@H]1C(F)(F)F: 65

**C18H20 (±3 kJ/mol)**

c1ccc(C[C@@H]2CC[C@H](c3ccccc3)C2)cc1: 0
CC(C)C/C=C/c1cccc(-c2ccccc2)c1: 28

**C10H17NO3S (±1 kJ/mol)**

CS[C@@H]1NC[C@@H](OCCC(C)=O)[C@H]1C=O: 0
CS[C@@H]1NC[C@H](OCCC(C)=O)[C@H]1C=O: 8
CS[C@@H]1NC[C@@H](OCCC(C)=O)[C@@H]1C=O: 9
CS[C@@H]1NC[C@H](OCCC(C)=O)[C@@H]1C=O: 14

**C12H13N5O4 (±4 kJ/mol)**

CCc1nc(C(=O)OCO)[nH]c1CC(=O)c1ncncn1: 0
C=C[C@@H]1[C@H](N(C(=O)OC)C(=O)c2cnccn2)N1C(N)=O: 95
CC(=O)[C@@H]1CCc2n[nH]c(OC(=O)[C@H](O)n3ccnn3)c21: 199

**C14H17NO2 (±3 kJ/mol)**

NC(=O)[C@@H]1C[C@H](Cc2ccccc2)CCC1=O: 0
Cc1ccc(CC(=O)O[C@@H](C)CCC#N)cc1: 44
O=C(O[C@@H]1C[C@H]2CCN[C@H]2C1)c1ccccc1: 60
CO[C@@](O)(Cc1ccc(C#N)cc1)C1CCC1: 196

**C13H27NO3S (±1.2 kJ/mol)**

CC(C)[C@@H]1CC[C@](C(C)(C)C)(S(N)(=O)=O)C[C@@H]1O: 0
CC(C)[C@@H]1CC[C@@](C(C)(C)C)(S(N)(=O)=O)C[C@H]1O: 1
CC(C)[C@@H]1CC[C@](C(C)(C)C)(S(N)(=O)=O)C[C@H]1O: 2